Vibrations, calculated (gas phase, harmonic)

**CC(C)(C)[C@@H]1C(=O)OC[C@@H]1C(F)F, C9H14F2O2**

Vibrational wavenumbers, cm⁻¹: 68, 92, 117, 139, 177, 183, 222, 244, 256, 263, 279, 317, 318, 354, 385, 407, 492, 533, 548, 608, 650, 740, 776, 818, 857, 887, 950, 952, 965, 969, 1012, 1039, 1058, 1062, 1093, 1107, 1118, 1163, 1193, 1230, 1244, 1251, 1266, 1296, 1312, 1354, 1382, 1402, 1404, 1409, 1424, 1433, 1440, 1488, 1492, 1499, 1516, 1518, 1530, 1530, 1846, 2991, 3027, 3031, 3048, 3067, 3099, 3100, 3102, 3109, 3119, 3131, 3142, 3145, 3149
Zero-point energy: 6.133 eV
Entropy at 298.15 K (vibrations below 60 cm^-1 counted as 60): 462.3 J/(mol K)
Rotational constants (GHz): 1.079, 0.719, 0.563

**CC(C)(C)[C@@H]1C(=O)OC[C@@H]1[Si](C)(C)C, C11H22O2Si**

Vibrational wavenumbers, cm⁻¹: 49, 76, 110, 122, 138, 144, 158, 173, 179, 189, 200, 217, 225, 234, 254, 274, 286, 298, 300, 320, 365, 384, 408, 524, 530, 574, 595, 663, 688, 692, 696, 717, 734, 770, 794, 809, 858, 863, 870, 877, 943, 948, 955, 963, 979, 1034, 1050, 1055, 1070, 1105, 1168, 1189, 1217, 1236, 1249, 1274, 1292, 1295, 1303, 1305, 1336, 1367, 1396, 1400, 1403, 1430, 1457, 1460, 1463, 1470, 1475, 1480, 1487, 1498, 1501, 1514, 1516, 1534, 1536, 1836, 2951, 3026, 3026, 3028, 3029, 3029, 3031, 3044, 3046, 3095, 3098, 3100, 3104, 3109, 3114, 3118, 3126, 3128, 3136, 3137, 3138, 3155
Zero-point energy: 8.513 eV
Entropy at 298.15 K (vibrations below 60 cm^-1 counted as 60): 545.8 J/(mol K)
Rotational constants (GHz): 0.820, 0.533, 0.423

**CC(C)(C)[C@@H]1C(=O)OC[C@@H]1c1ccc(F)cc1, C14H17FO2**

Vibrational wavenumbers, cm⁻¹: 46, 60, 70, 96, 156, 165, 187, 228, 234, 249, 270, 275, 284, 324, 336, 373, 399, 406, 420, 425, 481, 517, 551, 560, 608, 642, 694, 721, 748, 789, 817, 835, 843, 857, 876, 950, 951, 956, 964, 966, 981, 986, 1030, 1035, 1054, 1063, 1080, 1100, 1120, 1158, 1184, 1214, 1223, 1235, 1247, 1262, 1272, 1289, 1306, 1323, 1336, 1360, 1388, 1400, 1400, 1404, 1431, 1456, 1487, 1493, 1500, 1514, 1515, 1524, 1531, 1555, 1641, 1659, 1841, 2978, 3025, 3029, 3040, 3053, 3085, 3096, 3100, 3112, 3120, 3136, 3136, 3140, 3177, 3193, 3216, 3217
Zero-point energy: 7.735 eV
Entropy at 298.15 K (vibrations below 60 cm^-1 counted as 60): 516.4 J/(mol K)
Rotational constants (GHz): 0.766, 0.333, 0.294

**CC(C)(C)[C@@H]1C(=O)OC[C@H]1c1ccc(F)cc1, C14H17FO2**

Vibrational wavenumbers, cm⁻¹: 32, 47, 61, 85, 127, 160, 201, 217, 226, 243, 252, 277, 296, 324, 335, 368, 404, 406, 413, 424, 472, 519, 552, 556, 583, 640, 654, 710, 736, 800, 811, 831, 850, 867, 891, 939, 951, 955, 957, 965, 977, 996, 1033, 1041, 1058, 1086, 1089, 1110, 1131, 1165, 1179, 1211, 1231, 1235, 1256, 1269, 1272, 1288, 1316, 1319, 1324, 1347, 1376, 1402, 1405, 1408, 1432, 1456, 1486, 1489, 1499, 1512, 1516, 1529, 1530, 1554, 1643, 1660, 1838, 3020, 3028, 3029, 3034, 3052, 3061, 3097, 3101, 3105, 3114, 3125, 3132, 3147, 3176, 3177, 3216, 3216
Zero-point energy: 7.726 eV
Entropy at 298.15 K (vibrations below 60 cm^-1 counted as 60): 522.5 J/(mol K)
Rotational constants (GHz): 0.904, 0.273, 0.243

**CC(C)(C)[C@@H]1C(=O)OC[C@@H]1c1cccs1, C12H16O2S**

Vibrational wavenumbers, cm⁻¹: 63, 72, 80, 100, 149, 180, 219, 231, 241, 270, 280, 284, 309, 333, 373, 384, 404, 493, 520, 550, 578, 586, 633, 654, 713, 719, 760, 788, 814, 846, 862, 875, 916, 943, 950, 955, 965, 973, 1031, 1041, 1058, 1068, 1076, 1086, 1102, 1152, 1198, 1220, 1233, 1242, 1253, 1273, 1296, 1310, 1348, 1362, 1396, 1399, 1403, 1411, 1431, 1484, 1487, 1493, 1499, 1514, 1515, 1523, 1530, 1577, 1845, 2979, 3024, 3028, 3039, 3051, 3089, 3095, 3100, 3111, 3118, 3135, 3139, 3142, 3202, 3225, 3254
Zero-point energy: 7.046 eV
Entropy at 298.15 K (vibrations below 60 cm^-1 counted as 60): 493.1 J/(mol K)
Rotational constants (GHz): 0.804, 0.500, 0.409

**CC(C)(C)[C@@H]1C(=O)OC[C@H]1c1cccs1, C12H16O2S**

Vibrational wavenumbers, cm⁻¹: 38, 43, 69, 92, 128, 195, 204, 225, 236, 257, 276, 292, 315, 340, 354, 374, 406, 462, 505, 541, 569, 608, 619, 642, 709, 711, 742, 780, 800, 842, 872, 890, 916, 927, 952, 955, 965, 994, 1041, 1056, 1062, 1086, 1088, 1100, 1126, 1157, 1206, 1218, 1234, 1240, 1267, 1285, 1290, 1314, 1331, 1357, 1390, 1403, 1405, 1419, 1433, 1486, 1487, 1490, 1499, 1512, 1517, 1529, 1530, 1582, 1839, 3004, 3027, 3029, 3033, 3051, 3061, 3096, 3100, 3105, 3113, 3125, 3137, 3145, 3204, 3225, 3256
Zero-point energy: 7.038 eV
Entropy at 298.15 K (vibrations below 60 cm^-1 counted as 60): 500.8 J/(mol K)
Rotational constants (GHz): 0.911, 0.398, 0.338